Computed conformers (gas phase, atoms numbered as in the SMILES, hydrogens last, ±0.1 kcal/mol):

CS(=O)(=O)[C@@H]1CC[C@@H]2CCCC[C@@H]2C1:

conformer  shape                                                                                                                 relative energy (kcal/mol)
1          C1-S2-C5-C6 -62°; S2 on C5 equatorial; C9 on C8 axial; C12 on C13 equatorial; C7 on C8 equatorial; C14 on C13 axial   0.00
2          C1-S2-C5-C6 -175°; S2 on C5 equatorial; C9 on C8 axial; C12 on C13 equatorial; C7 on C8 equatorial; C14 on C13 axial  0.02
3          C1-S2-C5-C6 64°; S2 on C5 equatorial; C9 on C8 axial; C12 on C13 equatorial; C7 on C8 equatorial; C14 on C13 axial    0.31
4          C1-S2-C5-C6 -176°                                                                                                     5.18
5          C1-S2-C5-C6 -67°                                                                                                      5.54

CS(=O)(=O)[C@@H]1CC[C@@H]2CCCC[C@H]2C1:

conformer  shape                                                                                                                      relative energy (kcal/mol)
1          C1-S2-C5-C6 -66°; S2 on C5 axial; C9 on C8 equatorial; C12 on C13 equatorial; C7 on C8 equatorial; C14 on C13 equatorial   0.00
2          C1-S2-C5-C6 -168°; S2 on C5 axial; C9 on C8 equatorial; C12 on C13 equatorial; C7 on C8 equatorial; C14 on C13 equatorial  0.08
3          C1-S2-C5-C6 56°; S2 on C5 axial; C9 on C8 equatorial; C12 on C13 equatorial; C7 on C8 equatorial; C14 on C13 equatorial    2.16
4          C1-S2-C5-C6 180°                                                                                                           4.18
5          C1-S2-C5-C6 -67°                                                                                                           4.59